## Bond dissociation enthalpy by substituent, computed (isolated molecules, 298.15 K, ±2 kJ/mol)

substituent: molecule | product | bond dissociation enthalpy (kJ/mol)
methylthio: CSc1ccco1 | CSc1cc[c]o1 + [H] | 498.3
isopropyl: CC(C)c1ccco1 | CC(C)c1cc[c]o1 + [H] | 499.1
cyclopropyl: c1coc(C2CC2)c1 | [c]1ccc(C2CC2)o1 + [H] | 499.5
mercapto: Sc1ccco1 | Sc1cc[c]o1 + [H] | 499.7
tert-butyl: CC(C)(C)c1ccco1 | CC(C)(C)c1cc[c]o1 + [H] | 500.1
acetyl: CC(=O)c1ccco1 | CC(=O)c1cc[c]o1 + [H] | 500.3
ethyl: CCc1ccco1 | CCc1cc[c]o1 + [H] | 500.4
benzyl: c1ccc(Cc2ccco2)cc1 | [c]1ccc(Cc2ccccc2)o1 + [H] | 500.5
aminomethyl: NCc1ccco1 | NCc1cc[c]o1 + [H] | 500.7
methyl: Cc1ccco1 | Cc1cc[c]o1 + [H] | 501.0
formyl: O=Cc1ccco1 | O=Cc1cc[c]o1 + [H] | 501.0
vinyl: C=Cc1ccco1 | C=Cc1cc[c]o1 + [H] | 501.1
methoxycarbonyl: COC(=O)c1ccco1 | COC(=O)c1cc[c]o1 + [H] | 501.1
carbamoyl: NC(=O)c1ccco1 | NC(=O)c1cc[c]o1 + [H] | 501.2
hydroxymethyl: OCc1ccco1 | OCc1cc[c]o1 + [H] | 501.2
ethynyl: C#Cc1ccco1 | C#Cc1cc[c]o1 + [H] | 501.4
carboxy: O=C(O)c1ccco1 | O=C(O)c1cc[c]o1 + [H] | 501.6
H: c1ccoc1 | [c]1ccco1 + [H] | 501.7
phenyl: c1ccc(-c2ccco2)cc1 | [c]1ccc(-c2ccccc2)o1 + [H] | 501.7
dimethylamino: CN(C)c1ccco1 | CN(C)c1cc[c]o1 + [H] | 502.6
methylsulfonyl: CS(=O)(=O)c1ccco1 | CS(=O)(=O)c1cc[c]o1 + [H] | 502.9
bromo: Brc1ccco1 | Brc1cc[c]o1 + [H] | 504.0
cyano: N#Cc1ccco1 | N#Cc1cc[c]o1 + [H] | 504.3
chloro: Clc1ccco1 | Clc1cc[c]o1 + [H] | 504.3
amino: Nc1ccco1 | Nc1cc[c]o1 + [H] | 504.4
trifluoromethyl: FC(F)(F)c1ccco1 | FC(F)(F)c1cc[c]o1 + [H] | 504.7
acetamido: CC(=O)Nc1ccco1 | CC(=O)Nc1cc[c]o1 + [H] | 505.1
acetoxy: CC(=O)Oc1ccco1 | CC(=O)Oc1cc[c]o1 + [H] | 505.1
methoxy: COc1ccco1 | COc1cc[c]o1 + [H] | 505.2
nitro: O=[N+]([O-])c1ccco1 | O=[N+]([O-])c1cc[c]o1 + [H] | 505.6
fluoro: Fc1ccco1 | Fc1cc[c]o1 + [H] | 506.6

H: CC(C)(C)CCc1ccccc1 | CC(C)(C)CCc1[c]cccc1 + [H] | 470.5
methoxycarbonyl: COC(=O)c1cccc(CCC(C)(C)C)c1 | COC(=O)c1cc[c]c(CCC(C)(C)C)c1 + [H] | 471.3
carboxy: CC(C)(C)CCc1cccc(C(=O)O)c1 | CC(C)(C)CCc1[c]ccc(C(=O)O)c1 + [H] | 471.3
acetyl: CC(=O)c1cccc(CCC(C)(C)C)c1 | CC(=O)c1cc[c]c(CCC(C)(C)C)c1 + [H] | 471.4
hydroxymethyl: CC(C)(C)CCc1cccc(CO)c1 | CC(C)(C)CCc1[c]ccc(CO)c1 + [H] | 471.4
formyl: CC(C)(C)CCc1cccc(C=O)c1 | CC(C)(C)CCc1[c]ccc(C=O)c1 + [H] | 471.4
carbamoyl: CC(C)(C)CCc1cccc(C(N)=O)c1 | CC(C)(C)CCc1[c]ccc(C(N)=O)c1 + [H] | 471.7
ethyl: CCc1cccc(CCC(C)(C)C)c1 | CCc1cc[c]c(CCC(C)(C)C)c1 + [H] | 471.7
isopropyl: CC(C)c1cccc(CCC(C)(C)C)c1 | CC(C)c1cc[c]c(CCC(C)(C)C)c1 + [H] | 471.7
phenyl: CC(C)(C)CCc1cccc(-c2ccccc2)c1 | CC(C)(C)CCc1[c]ccc(-c2ccccc2)c1 + [H] | 471.8
aminomethyl: CC(C)(C)CCc1cccc(CN)c1 | CC(C)(C)CCc1[c]ccc(CN)c1 + [H] | 471.8
tert-butyl: CC(C)(C)CCc1cccc(C(C)(C)C)c1 | CC(C)(C)CCc1[c]ccc(C(C)(C)C)c1 + [H] | 471.9
ethynyl: C#Cc1cccc(CCC(C)(C)C)c1 | C#Cc1cc[c]c(CCC(C)(C)C)c1 + [H] | 472.0
methyl: Cc1cccc(CCC(C)(C)C)c1 | Cc1cc[c]c(CCC(C)(C)C)c1 + [H] | 472.0
vinyl: C=Cc1cccc(CCC(C)(C)C)c1 | C=Cc1cc[c]c(CCC(C)(C)C)c1 + [H] | 472.1
methylsulfonyl: CC(C)(C)CCc1cccc(S(C)(=O)=O)c1 | CC(C)(C)CCc1[c]ccc(S(C)(=O)=O)c1 + [H] | 472.1
trifluoromethyl: CC(C)(C)CCc1cccc(C(F)(F)F)c1 | CC(C)(C)CCc1[c]ccc(C(F)(F)F)c1 + [H] | 472.4
cyclopropyl: CC(C)(C)CCc1cccc(C2CC2)c1 | CC(C)(C)CCc1[c]ccc(C2CC2)c1 + [H] | 472.4
cyano: CC(C)(C)CCc1cccc(C#N)c1 | CC(C)(C)CCc1[c]ccc(C#N)c1 + [H] | 472.6
nitro: CC(C)(C)CCc1cccc([N+](=O)[O-])c1 | CC(C)(C)CCc1[c]ccc([N+](=O)[O-])c1 + [H] | 473.4
bromo: CC(C)(C)CCc1cccc(Br)c1 | CC(C)(C)CCc1[c]ccc(Br)c1 + [H] | 473.6
acetoxy: CC(=O)Oc1cccc(CCC(C)(C)C)c1 | CC(=O)Oc1cc[c]c(CCC(C)(C)C)c1 + [H] | 473.8
methylthio: CSc1cccc(CCC(C)(C)C)c1 | CSc1cc[c]c(CCC(C)(C)C)c1 + [H] | 473.8
mercapto: CC(C)(C)CCc1cccc(S)c1 | CC(C)(C)CCc1[c]ccc(S)c1 + [H] | 473.8
chloro: CC(C)(C)CCc1cccc(Cl)c1 | CC(C)(C)CCc1[c]ccc(Cl)c1 + [H] | 473.9
acetamido: CC(=O)Nc1cccc(CCC(C)(C)C)c1 | CC(=O)Nc1cc[c]c(CCC(C)(C)C)c1 + [H] | 474.1
fluoro: CC(C)(C)CCc1cccc(F)c1 | CC(C)(C)CCc1[c]ccc(F)c1 + [H] | 475.0
amino: CC(C)(C)CCc1cccc(N)c1 | CC(C)(C)CCc1[c]ccc(N)c1 + [H] | 475.0
methoxy: COc1cccc(CCC(C)(C)C)c1 | COc1cc[c]c(CCC(C)(C)C)c1 + [H] | 475.1
hydroxy: CC(C)(C)CCc1cccc(O)c1 | CC(C)(C)CCc1[c]ccc(O)c1 + [H] | 475.2
dimethylamino: CN(C)c1cccc(CCC(C)(C)C)c1 | CN(C)c1cc[c]c(CCC(C)(C)C)c1 + [H] | 475.4

methoxy: COC(=O)COC(=O)c1cccc(OC)c1 | COC(=O)C[O] + COc1cccc([C]=O)c1 | 424.8
dimethylamino: COC(=O)COC(=O)c1cccc(N(C)C)c1 | COC(=O)C[O] + CN(C)c1cccc([C]=O)c1 | 425.4
amino: COC(=O)COC(=O)c1cccc(N)c1 | COC(=O)C[O] + Nc1cccc([C]=O)c1 | 425.6
aminomethyl: COC(=O)COC(=O)c1cccc(CN)c1 | COC(=O)C[O] + NCc1cccc([C]=O)c1 | 425.8
methyl: COC(=O)COC(=O)c1cccc(C)c1 | COC(=O)C[O] + Cc1cccc([C]=O)c1 | 426.0
ethyl: CCc1cccc(C(=O)OCC(=O)OC)c1 | CCc1cccc([C]=O)c1 + COC(=O)C[O] | 426.0
cyclopropyl: COC(=O)COC(=O)c1cccc(C2CC2)c1 | COC(=O)C[O] + O=[C]c1cccc(C2CC2)c1 | 426.2
isopropyl: COC(=O)COC(=O)c1cccc(C(C)C)c1 | COC(=O)C[O] + CC(C)c1cccc([C]=O)c1 | 426.3
H: COC(=O)COC(=O)c1ccccc1 | COC(=O)C[O] + O=[C]c1ccccc1 | 426.3
tert-butyl: COC(=O)COC(=O)c1cccc(C(C)(C)C)c1 | COC(=O)C[O] + CC(C)(C)c1cccc([C]=O)c1 | 426.4
methylthio: COC(=O)COC(=O)c1cccc(SC)c1 | COC(=O)C[O] + CSc1cccc([C]=O)c1 | 426.5
hydroxy: COC(=O)COC(=O)c1cccc(O)c1 | COC(=O)C[O] + O=[C]c1cccc(O)c1 | 426.7
vinyl: C=Cc1cccc(C(=O)OCC(=O)OC)c1 | C=Cc1cccc([C]=O)c1 + COC(=O)C[O] | 426.8
hydroxymethyl: COC(=O)COC(=O)c1cccc(CO)c1 | COC(=O)C[O] + O=[C]c1cccc(CO)c1 | 427.0
mercapto: COC(=O)COC(=O)c1cccc(S)c1 | COC(=O)C[O] + O=[C]c1cccc(S)c1 | 427.1
acetoxy: COC(=O)COC(=O)c1cccc(OC(C)=O)c1 | COC(=O)C[O] + CC(=O)Oc1cccc([C]=O)c1 | 427.5
acetamido: COC(=O)COC(=O)c1cccc(NC(C)=O)c1 | COC(=O)C[O] + CC(=O)Nc1cccc([C]=O)c1 | 427.6
ethynyl: C#Cc1cccc(C(=O)OCC(=O)OC)c1 | C#Cc1cccc([C]=O)c1 + COC(=O)C[O] | 427.7
fluoro: COC(=O)COC(=O)c1cccc(F)c1 | COC(=O)C[O] + O=[C]c1cccc(F)c1 | 427.8
methoxycarbonyl: COC(=O)COC(=O)c1cccc(C(=O)OC)c1 | COC(=O)C[O] + COC(=O)c1cccc([C]=O)c1 | 427.8
bromo: COC(=O)COC(=O)c1cccc(Br)c1 | COC(=O)C[O] + O=[C]c1cccc(Br)c1 | 428.2
chloro: COC(=O)COC(=O)c1cccc(Cl)c1 | COC(=O)C[O] + O=[C]c1cccc(Cl)c1 | 428.2
carboxy: COC(=O)COC(=O)c1cccc(C(=O)O)c1 | COC(=O)C[O] + O=[C]c1cccc(C(=O)O)c1 | 428.5
acetyl: COC(=O)COC(=O)c1cccc(C(C)=O)c1 | COC(=O)C[O] + CC(=O)c1cccc([C]=O)c1 | 428.6
carbamoyl: COC(=O)COC(=O)c1cccc(C(N)=O)c1 | COC(=O)C[O] + NC(=O)c1cccc([C]=O)c1 | 429.0
formyl: COC(=O)COC(=O)c1cccc(C=O)c1 | COC(=O)C[O] + O=[C]c1cccc(C=O)c1 | 429.3
trifluoromethyl: COC(=O)COC(=O)c1cccc(C(F)(F)F)c1 | COC(=O)C[O] + O=[C]c1cccc(C(F)(F)F)c1 | 429.7
methylsulfonyl: COC(=O)COC(=O)c1cccc(S(C)(=O)=O)c1 | COC(=O)C[O] + CS(=O)(=O)c1cccc([C]=O)c1 | 430.0
cyano: COC(=O)COC(=O)c1cccc(C#N)c1 | COC(=O)C[O] + N#Cc1cccc([C]=O)c1 | 431.0
nitro: COC(=O)COC(=O)c1cccc([N+](=O)[O-])c1 | COC(=O)C[O] + O=[C]c1cccc([N+](=O)[O-])c1 | 431.4